## Electron affinities of radicals, computed (isolated molecules, 298.15 K, machine-learned potential, ±0.5 kcal/mol)

radical: anion; electron affinity (kcal/mol)
- CSC[N]C(=O)CSC: CSC[N-]C(=O)CSC; 71.2
- CS[CH]C(=O)NCSC: CS[CH-]C(=O)NCSC; 46.2